Bonds broken and formed (calculated, isolated molecules, 298.15 K, bond dissociation enthalpies in kcal/mol, from a machine-learned potential, ±0.6 kcal/mol):

C#CCNC(=O)CC(N)=O + Br → NBr + C#CCNC(=O)CC=O: ΔH 46.5 kcal/mol
  broken: N-C in C#CCNC(=O)CC(N)=O 101.6, Br-H in Br 87.2
  formed: N-Br in NBr 52.1, C-H in C#CCNC(=O)CC=O 90.2

N#Cc1cc(C(F)(F)F)nc(Cl)n1 + ClCl → N#Cc1nc(Cl)nc(C(F)(F)F)c1Cl + Cl: ΔH -22.2 kcal/mol
  broken: C-H in N#Cc1cc(C(F)(F)F)nc(Cl)n1 118.3, Cl-Cl in ClCl 57.8
  formed: C-Cl in N#Cc1nc(Cl)nc(C(F)(F)F)c1Cl 95.3, H-Cl in Cl 103.0